## Conformers (calculated, isolated molecules, atoms numbered as in the SMILES, hydrogens last, ±0.4 kJ/mol)

### CO/C(CO)=N/O

| conformer | shape | ΔE (kJ/mol) |
| --- | --- | --- |
| 1 | C1-O2-C3-C4 -179°; O2-C3-C4-O5 -120°; C3-C4-O5-H13 -59°; C3-N6-O7-H14 -180°; hydrogen bond O5-H···O7 2.08 Å | 0.00 |
| 2 | C1-O2-C3-C4 176°; O2-C3-C4-O5 134°; C3-C4-O5-H13 -66°; C3-N6-O7-H14 25°; hydrogen bond O7-H···O5 1.89 Å | 20.79 |
| 3 | C1-O2-C3-C4 -177°; O2-C3-C4-O5 -128°; C3-C4-O5-H13 -173°; C3-N6-O7-H14 -32°; hydrogen bond O7-H···O5 1.89 Å | 24.66 |
| 4 | C1-O2-C3-C4 65°; O2-C3-C4-O5 -119°; C3-C4-O5-H13 -61°; C3-N6-O7-H14 179°; hydrogen bond O5-H···O7 2.16 Å | 27.67 |

### CO/C(CO)=N\O

| conformer | shape | ΔE (kJ/mol) |
| --- | --- | --- |
| 1 | C1-O2-C3-C4 150°; O2-C3-C4-O5 172°; C3-C4-O5-H13 7°; C3-N6-O7-H14 -179°; hydrogen bond O5-H···N6 2.05 Å | 0.00 |
| 2 | C1-O2-C3-C4 15°; O2-C3-C4-O5 63°; C3-C4-O5-H13 64°; C3-N6-O7-H14 0° | 2.70 |
| 3 | C1-O2-C3-C4 -5°; O2-C3-C4-O5 180°; C3-C4-O5-H13 1°; C3-N6-O7-H14 0°; hydrogen bond O5-H···N6 2.01 Å | 5.70 |
| 4 | C1-O2-C3-C4 -141°; O2-C3-C4-O5 65°; C3-C4-O5-H13 -155°; C3-N6-O7-H14 180° | 11.05 |

### Cl/C=C\CC1CCC1

| conformer | shape | ΔE (kJ/mol) |
| --- | --- | --- |
| 1 | C2-C3-C4-C5 110°; C3-C4-C5-C6 -68° | 0.00 |
| 2 | C2-C3-C4-C5 110°; C3-C4-C5-C6 172° | 1.08 |
| 3 | C2-C3-C4-C5 -111°; C3-C4-C5-C6 170° | 1.66 |
| 4 | C2-C3-C4-C5 102°; C3-C4-C5-C6 52° | 2.64 |